Bond strengths, calculated (gas phase, 298.15 K, ±0.6 kcal/mol):

**COC(CCc1ccccc1)=NCC#N**

bond: radicals formed; bond dissociation enthalpy (kcal/mol)
C-H: COC(CCc1cc[c]cc1)=NCC#N + [H] (hydrogen atom); 113.1
C-H: COC(CCc1[c]cccc1)=NCC#N + [H] (hydrogen atom); 113.0
C-H: COC(CCc1c[c]ccc1)=NCC#N + [H] (hydrogen atom); 112.7
C-C: [CH2]N=C(CCc1ccccc1)OC + [C]#N; 109.0
C-C: [CH2]CC(=NCC#N)OC + [c]1ccccc1 (phenyl radical); 105.0
C-H: [CH2]OC(CCc1ccccc1)=NCC#N + [H] (hydrogen atom); 101.4
C-O: C[O] (methoxy radical) + N#CCN=[C]CCc1ccccc1; 99.0
C-C: CO[C]=NCC#N + [CH2]Cc1ccccc1; 98.0
C-H: COC([CH]Cc1ccccc1)=NCC#N + [H] (hydrogen atom); 94.2
C-H: COC(C[CH]c1ccccc1)=NCC#N + [H] (hydrogen atom); 89.1
C-H: COC(CCc1ccccc1)=N[CH]C#N + [H] (hydrogen atom); 83.1
C-O: [CH3] (methyl radical) + N#CCN=C([O])CCc1ccccc1; 74.2
C-C: [CH2]C(=NCC#N)OC + [CH2]c1ccccc1 (benzyl radical); 73.5
C-N: COC(=[N])CCc1ccccc1 + [CH2]C#N; 72.8

**COC(CCc1ccccc1)=NCCl**

C-H: COC(CCc1cc[c]cc1)=NCCl + [H] (hydrogen atom); 113.0
C-H: COC(CCc1c[c]ccc1)=NCCl + [H] (hydrogen atom); 112.7
C-H: COC(CCc1[c]cccc1)=NCCl + [H] (hydrogen atom); 112.6
C-C: [CH2]CC(=NCCl)OC + [c]1ccccc1 (phenyl radical); 104.7
C-O: C[O] (methoxy radical) + ClCN=[C]CCc1ccccc1; 99.3
C-H: [CH2]OC(CCc1ccccc1)=NCCl + [H] (hydrogen atom); 99.3
C-C: CO[C]=NCCl + [CH2]Cc1ccccc1; 97.7
C-H: COC([CH]Cc1ccccc1)=NCCl + [H] (hydrogen atom); 94.1
C-H: COC(C[CH]c1ccccc1)=NCCl + [H] (hydrogen atom); 89.0
C-H: COC(CCc1ccccc1)=N[CH]Cl + [H] (hydrogen atom); 88.2
C-N: COC(=[N])CCc1ccccc1 + [CH2]Cl; 80.6
C-O: [CH3] (methyl radical) + [O]C(CCc1ccccc1)=NCCl; 76.7
C-Cl: [CH2]N=C(CCc1ccccc1)OC + [Cl] (chlorine atom); 75.3
C-C: [CH2]C(=NCCl)OC + [CH2]c1ccccc1 (benzyl radical); 72.9

**COC(CCc1ccccc1)=NCN(C)C**

C-H: COC(CCc1cc[c]cc1)=NCN(C)C + [H] (hydrogen atom); 112.7
C-H: COC(CCc1[c]cccc1)=NCN(C)C + [H] (hydrogen atom); 111.7
C-H: COC(CCc1c[c]ccc1)=NCN(C)C + [H] (hydrogen atom); 111.3
C-C: [CH2]CC(=NCN(C)C)OC + [c]1ccccc1 (phenyl radical); 104.3
C-H: [CH2]OC(CCc1ccccc1)=NCN(C)C + [H] (hydrogen atom); 97.3
C-O: C[O] (methoxy radical) + CN(C)CN=[C]CCc1ccccc1; 95.1
C-C: CO[C]=NCN(C)C + [CH2]Cc1ccccc1; 94.7
C-H: COC([CH]Cc1ccccc1)=NCN(C)C + [H] (hydrogen atom); 92.6
C-H: [CH2]N(C)CN=C(CCc1ccccc1)OC + [H] (hydrogen atom); 92.4
C-H: COC(C[CH]c1ccccc1)=NCN(C)C + [H] (hydrogen atom); 88.8
C-H: COC(CCc1ccccc1)=N[CH]N(C)C + [H] (hydrogen atom); 82.6
C-N: C[N]CN=C(CCc1ccccc1)OC + [CH3] (methyl radical); 79.4
C-N: COC(=[N])CCc1ccccc1 + [CH2]N(C)C; 74.6
C-C: [CH2]C(=NCN(C)C)OC + [CH2]c1ccccc1 (benzyl radical); 71.4
C-N: [CH2]N=C(CCc1ccccc1)OC + C[N]C; 71.3
C-O: [CH3] (methyl radical) + CN(C)CN=C([O])CCc1ccccc1; 70.6

**COC(CF)=NCS(C)(=O)=O**

C-H: [CH2]S(=O)(=O)CN=C(CF)OC + [H] (hydrogen atom); 104.6
C-F: [CH2]C(=NCS(C)(=O)=O)OC + [F] (fluorine atom); 102.4
C-H: [CH2]OC(CF)=NCS(C)(=O)=O + [H] (hydrogen atom); 99.6
C-O: C[O] (methoxy radical) + CS(=O)(=O)CN=[C]CF; 98.8
C-C: CO[C]=NCS(C)(=O)=O + [CH2]F; 94.7
C-H: COC([CH]F)=NCS(C)(=O)=O + [H] (hydrogen atom); 93.1
C-H: COC(CF)=N[CH]S(C)(=O)=O + [H] (hydrogen atom); 92.2
C-N: COC(=[N])CF + [CH2]S(C)(=O)=O; 84.9
C-O: [CH3] (methyl radical) + CS(=O)(=O)CN=C([O])CF; 75.2
C-S: COC(CF)=NC[S](=O)=O + [CH3] (methyl radical); 72.3
C-S: [CH2]N=C(CF)OC + C[S](=O)=O; 63.7

**COC(CN(C)C)=NCO**

O-H: COC(CN(C)C)=NC[O] + [H] (hydrogen atom); 107.4
C-H: [CH2]OC(CN(C)C)=NCO + [H] (hydrogen atom); 99.0
C-O: C[O] (methoxy radical) + CN(C)C[C]=NCO; 98.5
C-H: [CH2]N(C)CC(=NCO)OC + [H] (hydrogen atom); 95.6
C-O: [CH2]N=C(CN(C)C)OC + [OH] (hydroxyl radical); 89.1
C-C: CO[C]=NCO + [CH2]N(C)C; 88.2
C-H: COC([CH]N(C)C)=NCO + [H] (hydrogen atom); 86.8
C-N: COC(=[N])CN(C)C + [CH2]O; 82.4
C-N: C[N]CC(=NCO)OC + [CH3] (methyl radical); 80.5
C-H: COC(CN(C)C)=N[CH]O + [H] (hydrogen atom); 80.0
C-N: [CH2]C(=NCO)OC + C[N]C; 74.6
C-O: [CH3] (methyl radical) + CN(C)CC([O])=NCO; 74.5

**COC(CN(C)C)=NCc1ccc(C)cc1**

C-H: COC(CN(C)C)=NCc1[c]cc(C)cc1 + [H] (hydrogen atom); 112.9
C-H: COC(CN(C)C)=NCc1c[c]c(C)cc1 + [H] (hydrogen atom); 112.2
C-C: COC(CN(C)C)=NCc1cc[c]cc1 + [CH3] (methyl radical); 103.0
C-H: [CH2]OC(CN(C)C)=NCc1ccc(C)cc1 + [H] (hydrogen atom); 98.9
C-O: C[O] (methoxy radical) + Cc1ccc(CN=[C]CN(C)C)cc1; 95.6
C-H: [CH2]N(C)CC(=NCc1ccc(C)cc1)OC + [H] (hydrogen atom); 95.2
C-C: [CH2]N=C(CN(C)C)OC + Cc1cc[c]cc1; 92.5
C-H: [CH2]c1ccc(CN=C(CN(C)C)OC)cc1 + [H] (hydrogen atom); 89.8
C-H: COC([CH]N(C)C)=NCc1ccc(C)cc1 + [H] (hydrogen atom); 87.4
C-C: CO[C]=NCc1ccc(C)cc1 + [CH2]N(C)C; 86.0
C-H: COC(CN(C)C)=N[CH]c1ccc(C)cc1 + [H] (hydrogen atom); 83.3
C-N: C[N]CC(=NCc1ccc(C)cc1)OC + [CH3] (methyl radical); 79.3
C-O: [CH3] (methyl radical) + Cc1ccc(CN=C([O])CN(C)C)cc1; 73.1
C-N: [CH2]C(=NCc1ccc(C)cc1)OC + C[N]C; 73.0
C-N: COC(=[N])CN(C)C + [CH2]c1ccc(C)cc1; 67.7

**COC(CN(C)C)=NCc1cccs1**

C-H: COC(CN(C)C)=NCc1cc[c]s1 + [H] (hydrogen atom); 116.8
C-H: COC(CN(C)C)=NCc1[c]ccs1 + [H] (hydrogen atom); 115.2
C-H: COC(CN(C)C)=NCc1c[c]cs1 + [H] (hydrogen atom); 114.7
C-H: [CH2]OC(CN(C)C)=NCc1cccs1 + [H] (hydrogen atom); 98.8
C-C: [CH2]N=C(CN(C)C)OC + [c]1cccs1; 96.9
C-O: C[O] (methoxy radical) + CN(C)C[C]=NCc1cccs1; 96.5
C-H: [CH2]N(C)CC(=NCc1cccs1)OC + [H] (hydrogen atom); 93.4
C-C: CO[C]=NCc1cccs1 + [CH2]N(C)C; 85.7
C-H: COC([CH]N(C)C)=NCc1cccs1 + [H] (hydrogen atom); 85.0
C-N: C[N]CC(=NCc1cccs1)OC + [CH3] (methyl radical); 79.8
C-H: COC(CN(C)C)=N[CH]c1cccs1 + [H] (hydrogen atom); 78.2
C-O: [CH3] (methyl radical) + CN(C)CC([O])=NCc1cccs1; 74.2
C-N: [CH2]C(=NCc1cccs1)OC + C[N]C; 72.6
C-N: COC(=[N])CN(C)C + [CH2]c1cccs1; 64.8

**COC(CN)=NCF**

C-F: [CH2]N=C(CN)OC + [F] (fluorine atom); 105.2
N-H: COC(C[NH])=NCF + [H] (hydrogen atom); 101.2
C-H: [CH2]OC(CN)=NCF + [H] (hydrogen atom); 100.2
C-O: C[O] (methoxy radical) + NC[C]=NCF; 96.3
C-H: COC(CN)=N[CH]F + [H] (hydrogen atom); 89.1
C-C: CO[C]=NCF + [CH2]N; 87.8
C-N: COC(=[N])CN + [CH2]F; 84.0
C-H: COC([CH]N)=NCF + [H] (hydrogen atom); 80.4
C-N: [CH2]C(=NCF)OC + [NH2] (amino radical); 79.3
C-O: [CH3] (methyl radical) + NCC([O])=NCF; 72.3